Electron affinities of radicals, calculated (gas phase, 298.15 K, machine-learned potential, ±2 kJ/mol)

radical	anion	electron affinity (kJ/mol)
[CH2]C(=O)NC(=O)C=CC(O)CC	[CH2-]C(=O)NC(=O)C=CC(O)CC	226
CCC(=O)C=C[C](O)C=O	CCC(=O)C=C[C-](O)C=O	233
[CH2]C(=O)C(=O)C=CC(O)CC	[CH2-]C(=O)C(=O)C=CC(O)CC	247
CCC([O])C=CC(=O)C(C)=O	CCC([O-])C=CC(=O)C(C)=O	257
CCC(=O)C=CC([O])C=O	CCC(=O)C=CC([O-])C=O	290
CCC(O)C=CC(=O)[N]C(C)=O	CCC(O)C=CC(=O)[N-]C(C)=O	377